Reaction thermochemistry, computed (isolated molecules, 298.15 K, from a machine-learned potential, ±3 kJ/mol):

| reaction | type | ΔH (kJ/mol) | ΔG (kJ/mol) |
| --- | --- | --- | --- |
| CCCC=Cc1cccc(C(F)(F)F)c1 + chlorine (ClCl) → CCC(Cl)C=Cc1cccc(C(F)(F)F)c1 + hydrogen chloride (Cl) | chlorination of a saturated carbon | -128.7 | -124.2 |
| CCCC=Cc1cccc(C(F)(F)F)c1 + methane (C) → ethane (CC) + CCC=Cc1cccc(C(F)(F)F)c1 | exchange of groups with methane | 11.9 | 8.3 |
| CCCC=Cc1cccc(C(F)(F)F)c1 + hydrogen ([H][H]) → CCCCCc1cccc(C(F)(F)F)c1 | hydrogenation of the C=C bond | -108.3 | -68.0 |
| CCCC=Cc1cccc(C(F)(F)F)c1 + hydrogen chloride (Cl) → CCCC(Cl)Cc1cccc(C(F)(F)F)c1 | addition of hydrogen chloride to the C=C bond | -56.8 | -8.8 |
| CCCC=Cc1cccc(C(F)(F)F)c1 + chlorine (ClCl) → FC(F)(F)c1cccc(C=CCCCCl)c1 + hydrogen chloride (Cl) | chlorination of a saturated carbon | -122.9 | -117.2 |
| CCCC=Cc1cccc(C(F)(F)F)c1 + methane (C) → CC=Cc1cccc(C(F)(F)F)c1 + propane (CCC) | exchange of groups with methane | 11.1 | 3.8 |
| CCCC=Cc1cccc(C(F)(F)F)c1 + water (O) → CCCC(O)Cc1cccc(C(F)(F)F)c1 | addition of water to the C=C bond | -38.0 | 11.5 |
| CCCC=Cc1cccc(C(F)(F)F)c1 + chlorine (ClCl) → CCCC=Cc1cc(Cl)cc(C(F)(F)F)c1 + hydrogen chloride (Cl) | chlorination of the aromatic ring | -119.8 | -117.2 |
| CCCC=Cc1cccc(C)c1 + chlorine (ClCl) → Cc1cccc(C=CCC(C)Cl)c1 + hydrogen chloride (Cl) | chlorination of a saturated carbon | -133.4 | -128.9 |
| CCCC=Cc1cccc(C)c1 + chlorine (ClCl) → CCCC=Cc1cccc(C)c1Cl + hydrogen chloride (Cl) | chlorination of the aromatic ring | -124.6 | -117.4 |
| CCCC=Cc1cccc(C)c1 + methane (C) → C=Cc1cccc(C)c1 + butane (CCCC) | exchange of groups with methane | 21.8 | 15.1 |
| CCCC=Cc1cccc(C)c1 + bromine (BrBr) → CCCC(Br)C(Br)c1cccc(C)c1 | addition of bromine to the C=C bond | -111.0 | -59.0 |
| CCCC=Cc1cccc(C)c1 + 1,3-butadiene (C=CC=C) → CCCC1CC=CCC1c1cccc(C)c1 | Diels-Alder reaction with 1,3-butadiene | -154.0 | -89.5 |
| CCCC=Cc1cccc(C)c1 + chlorine (ClCl) → CCCC=Cc1ccc(Cl)c(C)c1 + hydrogen chloride (Cl) | chlorination of the aromatic ring | -127.2 | -122.1 |
| CCCC=Cc1cccc(C)c1 + methane (C) → C=CCCC + Cc1cccc(C)c1 | exchange of groups with methane | 29.8 | 18.6 |
| CCCC=Cc1cccc(C)c1 + hydrogen chloride (Cl) → CCCC(Cl)Cc1cccc(C)c1 | addition of hydrogen chloride to the C=C bond | -59.1 | -11.8 |